Computed geometry (isolated molecules, Å, at the energy minimum)

COC(=O)c1cc(/N=C/c2ccccc2)cc(CN)c1C#N, C17H15N3O2:

Rotational constants (GHz): 0.503, 0.126, 0.103

37
COC(=O)c1cc(/N=C/c2ccccc2)cc(CN)c1C#N C17H15N3O2
C 2.9024 0.9561 -5.1066
H 0.7788 -2.4522 0.7392
H -0.2754 1.6131 -0.0910
C -2.2797 1.8763 1.5083
C 3.5399 -0.2521 -2.6743
H -2.1326 -3.2462 2.6299
C -0.4495 0.6783 0.4220
C 1.2067 0.1302 -1.8740
H -0.5273 -3.7585 2.1434
H 0.2863 -2.5413 4.1048
H 5.4975 -0.5162 -3.4971
H 0.2258 0.5362 -2.1418
N -3.4815 -0.9387 3.9168
O -1.9814 2.9201 0.9822
C 2.2488 0.2375 -2.8945
C -1.0805 -2.9630 2.6419
H -4.9725 2.5717 3.0989
C 4.1833 0.4664 -4.8836
H 0.9369 1.2193 -4.2794
C -4.1574 2.8821 2.4567
C -0.8867 -1.6880 1.8503
C 0.3527 -0.4340 0.1831
C -1.4803 0.6220 1.3536
N -0.6538 -2.9075 4.0350
C 1.9372 0.8404 -4.1131
H 4.9362 0.5531 -5.6541
H 2.6556 1.4246 -6.0484
H -3.5688 3.6658 2.9253
C -1.7057 -0.5632 2.0702
O -3.3561 1.7086 2.2720
N 1.4104 -0.4200 -0.7391
H 3.7666 -0.7173 -1.7259
C 0.1351 -1.6008 0.9171
H -1.2603 -2.2975 4.5670
C -2.7223 -0.7034 3.0736
H -4.5282 3.2346 1.4983
C 4.4999 -0.1367 -3.6665

COC(=O)c1cc(NC(=O)c2ccc3[nH]cnc3c2)ccc1O, C16H13N3O4:

Rotational constants (GHz): 0.696, 0.097, 0.087

36
COC(=O)c1cc(NC(=O)c2ccc3[nH]cnc3c2)ccc1O C16H13N3O4
C 2.0961 0.9372 -0.6040
H -2.5644 -1.1098 4.0640
C -2.0049 -0.6994 0.2554
N 0.2816 0.0833 0.7320
O -0.0776 0.5342 -1.4747
H -1.8637 -0.5826 -0.8046
C 3.0856 0.4466 0.2382
C -2.4011 -0.9930 3.0030
H -5.9425 -1.0526 -2.1913
H -4.6647 -1.4978 -3.3581
H -5.1977 -1.9389 1.9164
C 0.6675 0.5010 -0.5109
C -5.0747 -1.6809 -2.3722
H -0.4041 -0.2839 3.2056
C -4.3241 -1.5181 -0.1737
N 5.5432 0.5761 0.7495
H 1.5987 2.1871 -2.2639
C 4.3880 0.9102 0.0582
C 3.6889 2.3361 -1.8105
O -4.5912 -1.7589 2.6605
H 6.5774 2.6830 -1.4148
C 4.6694 1.8452 -0.9499
N 6.0225 2.0712 -0.8464
C 6.4769 1.2864 0.1807
C 2.4045 1.8616 -1.6227
H 2.8885 -0.3054 0.9900
C -3.2317 -1.1693 0.7480
H 0.9425 0.2315 1.4737
H -5.3565 -2.7238 -2.2573
H 7.5158 1.2825 0.4651
O -5.4151 -1.9307 0.1903
C -0.9848 -0.3784 1.1350
O -4.0227 -1.3475 -1.4582
C -1.1985 -0.5323 2.5123
C -3.4402 -1.3181 2.1272
H 3.9132 3.0479 -2.5917

COC(=O)c1cc(NC(C)=O)c(Br)cc1C(F)(F)F, C11H9BrF3NO3:

Rotational constants (GHz): 0.391, 0.201, 0.139

28
COC(=O)c1cc(NC(C)=O)c(Br)cc1C(F)(F)F C11H9BrF3NO3
H 2.8441 4.2398 0.5384
Br -1.2163 -2.7528 -2.6692
C -4.3789 -2.0326 1.0293
C -0.3879 -1.4788 -1.5442
H -2.6233 -2.2698 -0.6909
F 3.4393 -0.4967 -2.3794
O 1.9279 2.4561 0.3557
H -4.8367 -2.1016 0.0437
C -3.1054 -1.2252 0.9932
H -5.0665 -1.5612 1.7224
H -0.8089 0.2086 1.3451
C -0.3535 -0.1249 0.4279
H 3.4174 3.0007 1.6909
F 2.8643 1.5582 -2.1735
C -1.0263 -1.0516 -0.3734
C 0.8887 0.3745 0.0572
H -4.1601 -3.0422 1.3759
N -2.2760 -1.5705 -0.0551
C 2.5503 3.4338 1.1996
H 1.3341 -1.3858 -2.7983
C 0.8625 -1.0091 -1.9044
H 1.8474 3.7829 1.9506
C 2.8833 0.3846 -1.5373
C 1.4830 1.3754 0.9989
C 1.5111 -0.0700 -1.1125
O 1.5088 1.2316 2.1931
F 3.7145 0.5013 -0.4960
O -2.8368 -0.3745 1.8122

COC(=O)c1cc(NN)c(C(=O)Nc2cc(O)c(F)cn2)c(F)n1, C13H11F2N5O4:

Rotational constants (GHz): 0.593, 0.092, 0.080

35
COC(=O)c1cc(NN)c(C(=O)Nc2cc(O)c(F)cn2)c(F)n1 C13H11F2N5O4
C 2.5784 1.3263 -0.4216
H -0.4317 2.6461 -0.2484
C 3.1650 0.0895 -0.3965
O -6.3020 0.5706 0.7210
N 1.3430 3.7941 -0.4668
H 1.0437 4.2917 -1.2947
H 6.8802 -0.8691 -1.5548
N -1.7200 -0.8794 0.2265
N 2.4868 -1.0670 -0.2692
O 5.1181 -1.2256 -0.5166
O 5.3547 1.0044 -0.6087
H 6.7574 -2.3868 -0.6191
H -7.1501 0.1519 0.8995
O -1.6493 1.3621 -0.0456
C 1.2018 -0.9505 -0.1569
F -6.9386 -2.0552 1.1328
C -5.6525 -1.7226 0.8995
C 1.1743 1.4251 -0.3041
H 7.0207 -0.8257 0.2099
H 3.1785 2.2129 -0.5287
C -1.0539 0.2838 0.0079
C -5.3505 -0.3827 0.6938
C 4.6590 0.0223 -0.5186
N 0.5764 2.6308 -0.3332
H -3.7495 0.9881 0.2898
C -4.0303 -0.0363 0.4553
C 6.5419 -1.3252 -0.6282
C -3.0907 -1.0667 0.4417
H -1.1980 -1.7390 0.2565
H -4.8971 -3.7159 1.0234
C 0.4255 0.2217 -0.1514
N -3.3855 -2.3543 0.6382
F 0.5699 -2.1336 -0.0337
C -4.6594 -2.6730 0.8646
H 1.1838 4.3873 0.3366

COC(=O)c1cc(NN)c(/N=C/c2nnco2)nn1, C9H9N7O3:

Rotational constants (GHz): 0.872, 0.154, 0.131

28
COC(=O)c1cc(NN)c(/N=C/c2nnco2)nn1 C9H9N7O3
C 0.3727 -1.7066 0.4302
O 1.2567 3.7249 -2.7412
H 3.1692 -2.2000 -0.5100
O -0.7898 -3.7145 1.9759
N 0.5128 1.5875 -1.1070
H -3.8406 -3.0144 3.8951
H 2.0171 -2.5712 -1.6192
C 0.0702 0.5234 -0.3018
H -3.2402 -4.2514 2.7543
H -2.2290 -3.7533 4.1213
H 2.1456 0.0662 -1.6988
C -0.8146 -1.4974 1.1263
H 0.8668 -2.6631 0.5015
N 2.6862 -1.8646 -1.3326
H 1.9376 5.1668 -4.0826
N -1.5201 -0.3686 1.1099
N 2.0275 -0.6686 -1.0214
N 0.7431 5.8579 -2.4667
C 0.4883 3.8916 -1.6386
N -1.0604 0.6390 0.3725
C -1.3394 -2.6386 1.9453
C 0.1050 2.7611 -0.8148
H -0.5377 2.9848 0.0329
O -2.4443 -2.3396 2.6147
C 0.8615 -0.6513 -0.3203
N 0.1595 5.1266 -1.4320
C -2.9676 -3.4191 3.3978
C 1.3642 4.9925 -3.1910

COC(=O)c1cc(NN)nnc1C#N, C7H7N5O2:

Rotational constants (GHz): 1.311, 0.446, 0.335

21
COC(=O)c1cc(NN)nnc1C#N C7H7N5O2
H -1.7363 2.5427 3.0457
C 0.7964 -0.7084 0.3160
N 2.1709 -3.5401 -1.6201
N -0.6248 -0.6474 -2.0356
H -2.4268 3.5967 1.7755
C -0.1246 0.2837 0.1265
H 2.5581 -2.5879 0.1277
N 0.2600 -1.6177 -1.8452
H 2.1860 -2.9832 -2.4687
H 1.4160 -4.2036 -1.7427
N -2.5812 2.0519 -1.8183
H 1.3698 -0.7447 1.2319
O -1.3514 2.0505 1.0678
C -0.2872 1.2797 1.2345
N 1.8248 -2.7003 -0.5489
O 0.4732 1.3408 2.1674
H -0.6846 3.6745 2.1738
C -1.8047 1.2660 -1.4751
C -1.5581 3.0340 2.0934
C 0.9557 -1.6624 -0.7062
C -0.8310 0.2752 -1.0994